Reaction enthalpies from bond strengths (computed, gas phase, 298.15 K, bond dissociation enthalpies in kcal/mol, ±0.5 kcal/mol)

C=CCC(=NO)C(N)=O + O (water) -> C=CCC(O)=NO + NC=O (formamide); broken C-C in C=CCC(=NO)C(N)=O 94.9, O-H in O (water) 118.6; formed C-O in C=CCC(O)=NO 112.7, C-H in NC=O (formamide) 93.8; ΔH 213.5 - 206.5 = 7.0 kcal/mol

C=CCCF + N (ammonia) -> NF + C=CCC (1-butene); broken F-C in C=CCCF 113.1, N-H in N (ammonia) 107.2; formed F-N in NF 69.7, C-H in C=CCC (1-butene) 101.6; ΔH 220.3 - 171.3 = 49.0 kcal/mol